Conformers, calculated (isolated molecules, atoms numbered as in the SMILES, hydrogens last, from a machine-learned potential, ±0.004 eV):

C#CC(=C)C=C:

conformer: shape; relative energy (eV)
- 1: C2-C3-C5-C6 0°; 0.000
- 2: C2-C3-C5-C6 146°; 0.133

C#CC(=C)/C=C/C#N:

- 1: C2-C3-C5-C6 0°; 0.000
- 2: C2-C3-C5-C6 -145°; 0.160

C#CC(=C)/C=C\C#N:

- 1: C2-C3-C5-C6 0°; 0.000
- 2: C2-C3-C5-C6 -150°; 0.036